Dissociation curves of NCCCS and CNC (dimethylamine), S···H, computed (isolated molecules, molecules kept rigid in the shapes that they have in contact, zero with the same shapes far apart, from a machine-learned potential, ±0.1 kcal/mol)

| distance (Å) | energy (kcal/mol) |
| --- | --- |
| 2.43 | -5.2 |
| 2.63 | -6.3 |
| 2.83 | -6.5 |
| 3.03 | -6.4 |
| 3.23 | -5.9 |
| 3.53 | -5.1 |
| 3.83 | -4.2 |
| 4.33 | -2.8 |
| 4.83 | -1.8 |
| 5.83 | -0.7 |
| 6.83 | -0.3 |
| 8.83 | -0.1 |